# Proton affinities of CC(C)C(C)(C)CC=O, calculated (gas phase, 298.15 K, machine-learned potential, ±0.5 kcal/mol)

| ion formed | atom | proton affinity (kcal/mol) |
| --- | --- | --- |
| CC(C)C(C)(C)CC=[OH+] | O | 193.6 |